Reaction enthalpies from bond strengths, calculated (isolated molecules, 298.15 K, bond dissociation enthalpies in kcal/mol, ±0.5 kcal/mol)

CC(C)C1CCC1P(C)C + hydrogen sulfide, S -> CP(C)C1CCC1S + propane, CCC; broken C-C in CC(C)C1CCC1P(C)C 87.9, S-H in hydrogen sulfide, S 90.9; formed C-S in CP(C)C1CCC1S 75.9, C-H in propane, CCC 98.4; ΔH 178.8 - 174.3 = 4.5 kcal/mol